## Computed vibrations (isolated molecules, harmonic)

### C=CCO/C=C/C(=O)O, C6H8O3

Frequencies (harmonic, cm-1): 48, 72, 109, 146, 200, 221, 241, 349, 457, 537, 571, 602, 607, 696, 758, 838, 938, 952, 987, 1003, 1004, 1015, 1052, 1123, 1141, 1276, 1279, 1282, 1322, 1351, 1412, 1425, 1458, 1506, 1681, 1707, 1794, 3010, 3048, 3161, 3172, 3214, 3243, 3260, 3777
Zero-point energy: 84.4 kcal/mol
Entropy at 298.15 K (vibrations below 60 cm^-1 counted as 60): 401.5 J/(mol K)
Rotational constants (GHz): 6.245, 0.607, 0.555

### C=CCO/C=C\C(=O)O, C6H8O3

Frequencies (harmonic, cm-1): 28, 47, 99, 122, 165, 286, 338, 356, 374, 558, 564, 601, 628, 753, 780, 814, 876, 926, 954, 968, 1010, 1023, 1042, 1101, 1154, 1177, 1271, 1316, 1329, 1348, 1407, 1455, 1471, 1507, 1694, 1705, 1798, 3017, 3100, 3143, 3154, 3165, 3235, 3252, 3780
Zero-point energy: 84.2 kcal/mol
Entropy at 298.15 K (vibrations below 60 cm^-1 counted as 60): 402.9 J/(mol K)
Rotational constants (GHz): 3.869, 0.789, 0.771